## Enthalpies of isomers (calculated, isolated molecules, 298.15 K)

### C15H15NO (±1.1 kJ/mol)

{"isomer": "N#Cc1ccc([C@H]2C=C[C@@H](CCO)C=C2)cc1", "enthalpy_above_the_lowest_of_these_kj_per_mol": 0.0}
{"isomer": "N#Cc1ccc([C@H]2C=C[C@H](CCO)C=C2)cc1", "enthalpy_above_the_lowest_of_these_kj_per_mol": 2.0}

### C13H22N6O5 (±4 kJ/mol)

{"isomer": "CCOC(=O)CC(C)(C)c1nnnn1C(=O)O[C@@H](N)C(=O)N(C)C", "enthalpy_above_the_lowest_of_these_kj_per_mol": 0.0}
{"isomer": "CCOC(=O)[C@@H]1CN[C@@H](COc2cncnn2)O[C@@]1(NO)N(C)C", "enthalpy_above_the_lowest_of_these_kj_per_mol": 286.2}